Bonds broken and formed, computed (gas phase, 298.15 K, bond dissociation enthalpies in kJ/mol, from a machine-learned potential, ±3 kJ/mol)

CSc1nc2ccc(C(C)C)cc2[nH]1 + hydrogen chloride, Cl -> CSc1nc2ccc(C(C)Cl)cc2[nH]1 + methane, C: ΔH 9 kJ/mol
  broken: C-C in CSc1nc2ccc(C(C)C)cc2[nH]1 317, Cl-H in hydrogen chloride, Cl 431
  formed: C-Cl in CSc1nc2ccc(C(C)Cl)cc2[nH]1 301, C-H in methane, C 438

CSc1nc2ccc(C(F)(F)F)cc2[nH]1 + ammonia, N -> CSc1nc2ccc(N)cc2[nH]1 + fluoroform, FC(F)F: ΔH 38 kJ/mol
  broken: C-C in CSc1nc2ccc(C(F)(F)F)cc2[nH]1 467, N-H in ammonia, N 449
  formed: C-N in CSc1nc2ccc(N)cc2[nH]1 432, C-H in fluoroform, FC(F)F 446